# Molecules in contact, computed (isolated molecules, best geometry found, against the relaxed molecules far apart, machine-learned potential, ±0.4 kJ/mol)

| pair | binding energy (kJ/mol) | closest contact |
| --- | --- | --- |
| C1CC1N1CC1 with CN(C)C (trimethylamine) | 18 | H···H 2.51 Å |
| O=[N+]([O-])/C=C/S with CC(N)=O (acetamide) | 45 | H···O 2.05 Å |